**Conformers (computed, isolated molecules, atoms numbered as in the SMILES, hydrogens last, ±0.4 kJ/mol)**

**CCCOc1cccc(CN)c1**

conformer: shape | ΔE (kJ/mol)
1: C1-C2-C3-O4 -179°; C2-C3-O4-C5 178°; C3-O4-C5-C6 -178°; C8-C9-C10-N11 -139°; C9-C10-N11-H25 65° | 0.00
2: C1-C2-C3-O4 -63°; C2-C3-O4-C5 179°; C3-O4-C5-C6 -179°; C8-C9-C10-N11 -89°; C9-C10-N11-H25 -57° | 0.59
3: C1-C2-C3-O4 -179°; C2-C3-O4-C5 178°; C3-O4-C5-C6 2°; C8-C9-C10-N11 -88°; C9-C10-N11-H25 -57° | 1.02
4: C1-C2-C3-O4 64°; C2-C3-O4-C5 179°; C3-O4-C5-C6 1°; C8-C9-C10-N11 -43°; C9-C10-N11-H25 -64° | 1.15
5: C1-C2-C3-O4 179°; C2-C3-O4-C5 178°; C3-O4-C5-C6 1°; C8-C9-C10-N11 -43°; C9-C10-N11-H25 178° | 1.82

**CNC(=O)[C@H](N)F**

1: C1-N2-C3-O4 3°; N2-C3-C5-N6 144°; C3-C5-N6-H13 16° | 0.00
2: C1-N2-C3-O4 4°; N2-C3-C5-N6 146°; C3-C5-N6-H13 141°; hydrogen bond N6-H···O4 2.23 Å | 0.01
3: C1-N2-C3-O4 2°; N2-C3-C5-N6 143°; C3-C5-N6-H13 17° | 0.50
4: C1-N2-C3-O4 -5°; N2-C3-C5-N6 97°; C3-C5-N6-H13 -59° | 1.16
5: C1-N2-C3-O4 4°; N2-C3-C5-N6 -23°; C3-C5-N6-H13 -68° | 5.00

**N[C@]1(N(CF)CC(F)F)C[C@]2(/N=C/c3nnco3)S[C@H]2[C@@H](Br)[C@H]1F**

1: H25-N1-C2-N3 -61°; N1-C2-N3-C4 -165°; C2-N3-C4-F5 110°; C2-N3-C6-C7 -145°; N3-C6-C7-F8 168° | 0.00
2: H25-N1-C2-N3 -46°; N1-C2-N3-C4 74°; C2-N3-C4-F5 -61°; C2-N3-C6-C7 -131°; N3-C6-C7-F8 -69° | 6.46
3: H25-N1-C2-N3 152°; N1-C2-N3-C4 27°; C2-N3-C4-F5 72°; C2-N3-C6-C7 -115°; N3-C6-C7-F8 -77° | 7.92
4: H25-N1-C2-N3 -45°; N1-C2-N3-C4 73°; C2-N3-C4-F5 -62°; C2-N3-C6-C7 -128°; N3-C6-C7-F8 173° | 10.22
5: H25-N1-C2-N3 -54°; N1-C2-N3-C4 -70°; C2-N3-C4-F5 64°; C2-N3-C6-C7 -77°; N3-C6-C7-F8 -55° | 12.82

**N[C@]1(N(CF)CC(F)F)C[C@]2(/N=C\c3nnco3)S[C@H]2[C@H](Br)[C@H]1F**

1: H25-N1-C2-N3 -62°; N1-C2-N3-C4 40°; C2-N3-C4-F5 -97°; C2-N3-C6-C7 126°; N3-C6-C7-F8 -71° | 0.00
2: H25-N1-C2-N3 -63°; N1-C2-N3-C4 41°; C2-N3-C4-F5 -97°; C2-N3-C6-C7 125°; N3-C6-C7-F8 -70° | 1.91
3: H25-N1-C2-N3 -60°; N1-C2-N3-C4 -70°; C2-N3-C4-F5 63°; C2-N3-C6-C7 -75°; N3-C6-C7-F8 -54° | 13.92
4: H25-N1-C2-N3 80°; N1-C2-N3-C4 -72°; C2-N3-C4-F5 70°; C2-N3-C6-C7 -63°; N3-C6-C7-F8 -149° | 18.71
5: H25-N1-C2-N3 -164°; N1-C2-N3-C4 -78°; C2-N3-C4-F5 56°; C2-N3-C6-C7 -83°; N3-C6-C7-F8 169° | 22.27